Bond lengths and angles (calculated, gas phase, atoms numbered as in the SMILES, hydrogens last):

**O=C(O[C@@H]1CCC[C@H]1/C=N/O)[C@@]12CCO[C@H]1CCOC2**

| bond | length (Å) |
| --- | --- |
| O1=C2 | 1.202 |
| C2-O3 | 1.352 |
| O3-C4 | 1.428 |
| C4-C5 | 1.517 |
| C5-C6 | 1.542 |
| C6-C7 | 1.550 |
| C7-C8 | 1.533 |
| C8-C9 | 1.486 |
| C9=N10 | 1.274 |
| N10-O11 | 1.405 |
| C2-C12 | 1.521 |
| C12-C13 | 1.533 |
| C13-C14 | 1.543 |
| C14-O15 | 1.437 |
| O15-C16 | 1.408 |
| C16-C17 | 1.507 |
| C17-C18 | 1.531 |
| C18-O19 | 1.424 |
| O19-C20 | 1.420 |
| C8-C4 | 1.528 |
| C16-C12 | 1.525 |
| C20-C12 | 1.520 |
| C4-H21 | 1.090 |
| C5-H22 | 1.091 |
| C5-H23 | 1.087 |
| C6-H24 | 1.088 |
| C6-H25 | 1.088 |
| C7-H26 | 1.088 |
| C7-H27 | 1.091 |
| C8-H28 | 1.093 |
| C9-H29 | 1.088 |
| O11-H30 | 0.960 |
| C13-H31 | 1.088 |
| C13-H32 | 1.091 |
| C14-H33 | 1.090 |
| C14-H34 | 1.090 |
| C16-H35 | 1.104 |
| C17-H36 | 1.091 |
| C17-H37 | 1.087 |
| C18-H38 | 1.097 |
| C18-H39 | 1.087 |
| C20-H40 | 1.085 |
| C20-H41 | 1.097 |

| angle | value (degrees) |
| --- | --- |
| O1-C2-O3 | 123.5 |
| O1-C2-C12 | 126.7 |
| O3-C2-C12 | 109.8 |
| C2-O3-C4 | 116.1 |
| O3-C4-C5 | 110.8 |
| O3-C4-C8 | 112.0 |
| C5-C4-C8 | 103.2 |
| C4-C5-C6 | 103.7 |
| C5-C6-C7 | 105.9 |
| C6-C7-C8 | 105.0 |
| C7-C8-C9 | 114.8 |
| C7-C8-C4 | 101.3 |
| C9-C8-C4 | 114.2 |
| C8-C9-N10 | 119.1 |

**O=C(O[C@@H]1CCC[C@@H]1NCc1nncs1)c1nnc(C(F)(F)F)o1**

| bond | length (Å) |
| --- | --- |
| O1=C2 | 1.200 |
| C2-O3 | 1.332 |
| O3-C4 | 1.440 |
| C4-C5 | 1.522 |
| C5-C6 | 1.547 |
| C6-C7 | 1.544 |
| C7-C8 | 1.526 |
| C8-N9 | 1.465 |
| N9-C10 | 1.445 |
| C10-C11 | 1.513 |
| C11:N12 | 1.300 |
| N12:N13 | 1.371 |
| N13:C14 | 1.297 |
| C14:S15 | 1.719 |
| C2-C16 | 1.484 |
| C16:N17 | 1.291 |
| N17:N18 | 1.395 |
| N18:C19 | 1.288 |
| C19-C20 | 1.500 |
| C20-F21 | 1.330 |
| C20-F22 | 1.321 |
| C20-F23 | 1.333 |
| C19:O24 | 1.340 |
| C8-C4 | 1.525 |
| S15:C11 | 1.725 |
| O24:C16 | 1.351 |
| C4-H25 | 1.088 |
| C5-H26 | 1.088 |
| C5-H27 | 1.087 |
| C6-H28 | 1.087 |
| C6-H29 | 1.088 |
| C7-H30 | 1.089 |
| C7-H31 | 1.092 |
| C8-H32 | 1.094 |
| N9-H33 | 1.013 |
| C10-H34 | 1.092 |
| C10-H35 | 1.091 |
| C14-H36 | 1.078 |

| angle | value (degrees) |
| --- | --- |
| O1-C2-O3 | 126.7 |
| O1-C2-C16 | 122.6 |
| O3-C2-C16 | 110.7 |
| C2-O3-C4 | 114.6 |
| O3-C4-C5 | 110.4 |
| O3-C4-C8 | 112.0 |
| C5-C4-C8 | 104.8 |
| C4-C5-C6 | 104.1 |
| C5-C6-C7 | 105.9 |
| C6-C7-C8 | 104.3 |
| C7-C8-N9 | 110.2 |
| C7-C8-C4 | 100.5 |
| N9-C8-C4 | 109.5 |
| C8-N9-C10 | 112.9 |

**O=C(O[C@@H]1CCC[C@H]1NCc1nncs1)c1nnc(C(F)(F)F)o1**

| bond | length (Å) |
| --- | --- |
| O1=C2 | 1.198 |
| C2-O3 | 1.334 |
| O3-C4 | 1.448 |
| C4-C5 | 1.530 |
| C5-C6 | 1.531 |
| C6-C7 | 1.526 |
| C7-C8 | 1.526 |
| C8-N9 | 1.453 |
| N9-C10 | 1.458 |
| C10-C11 | 1.496 |
| C11:N12 | 1.301 |
| N12:N13 | 1.371 |
| N13:C14 | 1.299 |
| C14:S15 | 1.717 |
| C2-C16 | 1.486 |
| C16:N17 | 1.290 |
| N17:N18 | 1.395 |
| N18:C19 | 1.287 |
| C19-C20 | 1.500 |
| C20-F21 | 1.320 |
| C20-F22 | 1.330 |
| C20-F23 | 1.335 |
| C19:O24 | 1.341 |
| C8-C4 | 1.551 |
| S15:C11 | 1.724 |
| O24:C16 | 1.355 |
| C4-H25 | 1.087 |
| C5-H26 | 1.091 |
| C5-H27 | 1.088 |
| C6-H28 | 1.088 |
| C6-H29 | 1.091 |
| C7-H30 | 1.095 |
| C7-H31 | 1.088 |
| C8-H32 | 1.094 |
| N9-H33 | 1.012 |
| C10-H34 | 1.090 |
| C10-H35 | 1.096 |
| C14-H36 | 1.078 |

| angle | value (degrees) |
| --- | --- |
| O1-C2-O3 | 127.0 |
| O1-C2-C16 | 123.0 |
| O3-C2-C16 | 109.9 |
| C2-O3-C4 | 117.4 |
| O3-C4-C5 | 110.0 |
| O3-C4-C8 | 107.5 |
| C5-C4-C8 | 106.1 |
| C4-C5-C6 | 105.0 |
| C5-C6-C7 | 102.6 |
| C6-C7-C8 | 103.1 |
| C7-C8-N9 | 112.5 |
| C7-C8-C4 | 104.8 |
| N9-C8-C4 | 117.4 |
| C8-N9-C10 | 114.3 |

**O=C(O[C@@H]1CCC[C@@H]1[N+](=O)[O-])c1nnsn1**

| bond | length (Å) |
| --- | --- |
| O1=C2 | 1.199 |
| C2-O3 | 1.340 |
| O3-C4 | 1.426 |
| C4-C5 | 1.517 |
| C5-C6 | 1.538 |
| C6-C7 | 1.549 |
| C7-C8 | 1.520 |
| C8-N9 | 1.502 |
| N9=O10 | 1.221 |
| N9-O11 | 1.222 |
| C2-C12 | 1.492 |
| C12:N13 | 1.368 |
| N13:N14 | 1.290 |
| N14:S15 | 1.662 |
| S15:N16 | 1.610 |
| C8-C4 | 1.535 |
| N16:C12 | 1.318 |
| C4-H17 | 1.091 |
| C5-H18 | 1.087 |
| C5-H19 | 1.089 |
| C6-H20 | 1.088 |
| C6-H21 | 1.086 |
| C7-H22 | 1.089 |
| C7-H23 | 1.086 |
| C8-H24 | 1.084 |

| angle | value (degrees) |
| --- | --- |
| O1-C2-O3 | 125.4 |
| O1-C2-C12 | 123.8 |
| O3-C2-C12 | 110.9 |
| C2-O3-C4 | 114.9 |
| O3-C4-C5 | 110.0 |
| O3-C4-C8 | 113.9 |
| C5-C4-C8 | 104.7 |
| C4-C5-C6 | 104.1 |
| C5-C6-C7 | 106.2 |
| C6-C7-C8 | 106.6 |
| C7-C8-N9 | 112.2 |
| C7-C8-C4 | 102.9 |
| N9-C8-C4 | 107.9 |
| C8-N9-O10 | 116.4 |

**O=C(O[C@@H]1CCC[C@H]1[N+](=O)[O-])c1nnsn1**

| bond | length (Å) |
| --- | --- |
| O1=C2 | 1.200 |
| C2-O3 | 1.336 |
| O3-C4 | 1.445 |
| C4-C5 | 1.517 |
| C5-C6 | 1.526 |
| C6-C7 | 1.530 |
| C7-C8 | 1.540 |
| C8-N9 | 1.493 |
| N9=O10 | 1.218 |
| N9-O11 | 1.224 |
| C2-C12 | 1.494 |
| C12:N13 | 1.368 |
| N13:N14 | 1.290 |
| N14:S15 | 1.662 |
| S15:N16 | 1.611 |
| C8-C4 | 1.542 |
| N16:C12 | 1.319 |
| C4-H17 | 1.086 |
| C5-H18 | 1.087 |
| C5-H19 | 1.091 |
| C6-H20 | 1.087 |
| C6-H21 | 1.090 |
| C7-H22 | 1.087 |
| C7-H23 | 1.090 |
| C8-H24 | 1.084 |

| angle | value (degrees) |
| --- | --- |
| O1-C2-O3 | 125.4 |
| O1-C2-C12 | 123.5 |
| O3-C2-C12 | 111.1 |
| C2-O3-C4 | 114.4 |
| O3-C4-C5 | 106.6 |
| O3-C4-C8 | 108.8 |
| C5-C4-C8 | 105.4 |
| C4-C5-C6 | 103.5 |
| C5-C6-C7 | 102.4 |
| C6-C7-C8 | 104.1 |
| C7-C8-N9 | 109.8 |
| C7-C8-C4 | 106.2 |
| N9-C8-C4 | 111.2 |
| C8-N9-O10 | 117.6 |

**O=C(O[C@@H]1CCC[C@@H]2[C@@H]3CCS[C@@H]3CN[C@H]21)c1ccccc1**

| bond | length (Å) |
| --- | --- |
| O1=C2 | 1.207 |
| C2-O3 | 1.345 |
| O3-C4 | 1.445 |
| C4-C5 | 1.517 |
| C5-C6 | 1.526 |
| C6-C7 | 1.525 |
| C7-C8 | 1.525 |
| C8-C9 | 1.533 |
| C9-C10 | 1.529 |
| C10-C11 | 1.525 |
| C11-S12 | 1.828 |
| S12-C13 | 1.820 |
| C13-C14 | 1.524 |
| C14-N15 | 1.456 |
| N15-C16 | 1.454 |
| C2-C17 | 1.488 |
| C17:C18 | 1.394 |
| C18:C19 | 1.388 |
| C19:C20 | 1.392 |
| C20:C21 | 1.391 |
| C21:C22 | 1.390 |
| C16-C4 | 1.514 |
| C22:C17 | 1.395 |
| C16-C8 | 1.529 |
| C13-C9 | 1.533 |
| C4-H23 | 1.091 |
| C5-H24 | 1.089 |
| C5-H25 | 1.093 |
| C6-H26 | 1.090 |
| C6-H27 | 1.093 |
| C7-H28 | 1.094 |
| C7-H29 | 1.092 |
| C8-H30 | 1.096 |
| C9-H31 | 1.095 |
| C10-H32 | 1.090 |
| C10-H33 | 1.091 |
| C11-H34 | 1.089 |
| C11-H35 | 1.087 |
| C13-H36 | 1.089 |
| C14-H37 | 1.089 |
| C14-H38 | 1.099 |
| N15-H39 | 1.012 |
| C16-H40 | 1.104 |
| C18-H41 | 1.080 |
| C19-H42 | 1.081 |
| C20-H43 | 1.081 |
| C21-H44 | 1.080 |
| C22-H45 | 1.079 |

| angle | value (degrees) |
| --- | --- |
| O1-C2-O3 | 123.8 |
| O1-C2-C17 | 124.1 |
| O3-C2-C17 | 112.1 |
| C2-O3-C4 | 116.2 |
| O3-C4-C5 | 110.2 |
| O3-C4-C16 | 106.1 |
| C5-C4-C16 | 112.2 |
| C4-C5-C6 | 110.3 |
| C5-C6-C7 | 110.6 |
| C6-C7-C8 | 110.8 |
| C7-C8-C9 | 113.1 |
| C7-C8-C16 | 110.9 |
| C9-C8-C16 | 111.9 |
| C8-C9-C10 | 116.6 |